Calculated geometry (gas phase, Å, at the energy minimum)

C#Cc1nc2ccc(C3CC3)cc2[nH]1, C12H10N2:

Rotational constants (GHz): 2.941, 0.326, 0.300

24
C#Cc1nc2ccc(C3CC3)cc2[nH]1
C -0.27 -0.70 5.89
C -0.07 -0.55 4.71
C 0.13 -0.37 3.32
N 1.28 -0.17 2.73
C 0.96 -0.06 1.38
C 1.80 0.17 0.29
C 1.21 0.24 -0.96
C -0.18 0.11 -1.16
C -0.78 0.20 -2.52
C -0.21 1.15 -3.54
C -0.04 -0.32 -3.72
C -1.01 -0.12 -0.07
C -0.42 -0.19 1.19
N -0.93 -0.40 2.44
H -0.43 -0.84 6.94
H 2.86 0.27 0.42
H 1.85 0.42 -1.82
H -1.85 0.07 -2.53
H -0.91 1.67 -4.18
H 0.65 1.73 -3.25
H -0.62 -0.82 -4.49
H 0.94 -0.74 -3.55
H -2.08 -0.22 -0.21
H -1.89 -0.54 2.70

CSCOCC1CC1, C6H12OS:

Rotational constants (GHz): 4.561, 0.680, 0.676

20
CSCOCC1CC1
C -1.58 -2.98 0.68
S -1.09 -1.86 2.00
C 0.54 -1.41 1.36
O 0.51 -0.68 0.16
C 0.09 0.67 0.34
C 0.01 1.34 -0.99
C 1.28 1.86 -1.61
C 0.26 2.82 -1.06
H -1.56 -2.46 -0.28
H -0.92 -3.85 0.64
H -2.60 -3.31 0.89
H 1.10 -2.32 1.15
H 1.03 -0.85 2.16
H -0.88 0.68 0.85
H 0.81 1.19 0.98
H -0.73 0.93 -1.66
H 2.19 1.71 -1.05
H 1.38 1.79 -2.68
H -0.33 3.39 -1.75
H 0.50 3.32 -0.13